Calculated positions (Å), relaxed molecules. Atoms in the order of the SMILES, hydrogens last

N1: at (2.089, -4.696, 0.481)
C2: at (1.509, -3.496, 0.754)
O3: at (1.223, -3.157, 1.889)
C4: at (1.252, -2.648, -0.436)
C5: at (0.687, -1.439, -0.290)
C6: at (0.403, -0.554, -1.396)
C7: at (-0.167, 0.665, -1.293)
C8: at (-0.594, 1.302, -0.066)
C9: at (-1.150, 2.514, -0.082)
O10: at (-1.551, 3.095, 1.106)
C11: at (-2.088, 4.327, 1.000)
F12: at (-2.412, 4.735, 2.208)
F13: at (-1.236, 5.202, 0.464)
F14: at (-3.181, 4.334, 0.235)
H15: at (2.369, -4.948, -0.446)
H16: at (2.321, -5.299, 1.248)
H17: at (1.525, -3.019, -1.416)
H18: at (0.440, -1.137, 0.720)
H19: at (0.673, -0.908, -2.383)
H20: at (-0.325, 1.231, -2.203)
H21: at (-0.471, 0.802, 0.884)
H22: at (-1.317, 3.095, -0.976)

Bonds of each atom but hydrogen, with their lengths:
N1: C2 1.360, H15 1.001, H16 1.003
C2: N1 1.360, O3 1.219, C4 1.484
O3: C2 1.219
C4: C2 1.484, C5 1.342, H17 1.083
C5: C4 1.342, C6 1.445, H18 1.083
C6: C5 1.445, C7 1.350, H19 1.083
C7: C6 1.350, C8 1.447, H20 1.083
C8: C7 1.447, C9 1.334, H21 1.081
C9: C8 1.334, O10 1.382, H22 1.079
O10: C9 1.382, C11 1.348
C11: O10 1.348, F12 1.316, F13 1.334, F14 1.334
F12: C11 1.316
F13: C11 1.334
F14: C11 1.334

Double bonds: C2=O3, C4=C5, C6=C7, C8=C9

SMILES: NC(=O)/C=C/C=C\C=C\OC(F)(F)F

---

N1: at (0.601, 2.074, 3.673)
C2: at (-0.411, 1.593, 3.385)
C3: at (-1.669, 0.968, 2.990)
C4: at (-1.520, -0.066, 1.870)
O5: at (-2.227, -1.051, 1.890)
C6: at (-0.551, 0.226, 0.803)
C7: at (-0.390, -0.644, -0.210)
C8: at (0.513, -0.500, -1.322)
C9: at (0.694, -1.409, -2.341)
C10: at (1.656, -0.992, -3.291)
C11: at (2.189, 0.229, -2.982)
S12: at (1.533, 0.874, -1.542)
H13: at (-2.131, 0.477, 3.843)
H14: at (-2.349, 1.746, 2.638)
H15: at (0.028, 1.139, 0.867)
H16: at (-0.992, -1.546, -0.197)
H17: at (0.148, -2.339, -2.389)
H18: at (1.940, -1.563, -4.161)
H19: at (2.936, 0.783, -3.526)

Bonds of each atom but hydrogen, with their lengths:
N1: C2 1.157
C2: N1 1.157, C3 1.459
C3: C2 1.459, C4 1.532, H13 1.087, H14 1.092
C4: C3 1.532, O5 1.213, C6 1.471
O5: C4 1.213
C6: C4 1.471, C7 1.345, H15 1.083
C7: C6 1.345, C8 1.440, H16 1.085
C8: C7 1.440, C9 1.377, S12 1.725
C9: C8 1.377, C10 1.415, H17 1.079
C10: C9 1.415, C11 1.368, H18 1.079
C11: C10 1.368, S12 1.709, H19 1.077
S12: C8 1.725, C11 1.709

Double bonds: C4=O5, C6=C7
Triple bond: N1#C2
Aromatic bonds: C8:C9, C8:S12, C9:C10, C10:C11, C11:S12

SMILES: N#CCC(=O)/C=C/c1cccs1

---

C1: at (1.873, 2.392, -2.611)
C2: at (1.115, 1.799, -1.514)
C3: at (0.488, 1.316, -0.601)
C4: at (-0.259, 0.729, 0.480)
C5: at (-1.716, 1.080, 0.667)
C6: at (-1.340, -0.285, 0.172)
C7: at (-1.540, -1.458, 1.063)
C8: at (-0.597, -2.327, 1.441)
C9: at (0.822, -2.301, 0.990)
F10: at (1.659, -2.155, 2.097)
H11: at (1.224, 2.598, -3.460)
H12: at (2.331, 3.329, -2.300)
H13: at (2.663, 1.722, -2.943)
H14: at (0.299, 0.551, 1.388)
H15: at (-2.066, 1.158, 1.686)
H16: at (-2.149, 1.775, -0.035)
H17: at (-1.512, -0.454, -0.884)
H18: at (-2.549, -1.611, 1.430)
H19: at (-0.864, -3.131, 2.116)
H20: at (1.024, -1.481, 0.307)
H21: at (1.093, -3.243, 0.512)

Bonds of each atom but hydrogen, with their lengths:
C1: C2 1.459, H11 1.088, H12 1.088, H13 1.088
C2: C1 1.459, C3 1.208
C3: C2 1.208, C4 1.439
C4: C3 1.439, C5 1.510, C6 1.514, H14 1.081
C5: C4 1.510, C6 1.500, H15 1.080, H16 1.079
C6: C4 1.514, C5 1.500, C7 1.487, H17 1.083
C7: C6 1.487, C8 1.337, H18 1.085
C8: C7 1.337, C9 1.489, H19 1.083
C9: C8 1.489, F10 1.395, H20 1.086, H21 1.091
F10: C9 1.395

Double bond: C7=C8
Triple bond: C2#C3

SMILES: CC#C[C@H]1C[C@@H]1/C=C\CF

---

F1: at (-1.698, 0.407, -1.997)
C2: at (-0.522, 0.267, -2.621)
F3: at (-0.577, -0.874, -3.315)
F4: at (-0.409, 1.267, -3.496)
C5: at (0.596, 0.253, -1.661)
C6: at (1.702, 0.789, -1.254)
C7: at (1.238, -0.430, -0.490)
C8: at (0.663, -0.324, 0.895)
C9: at (-0.523, -1.241, 1.283)
C10: at (-1.079, -0.073, 2.126)
C11: at (-0.216, 0.886, 1.278)
H12: at (2.444, 1.556, -1.359)
H13: at (1.758, -1.366, -0.685)
H14: at (1.465, -0.442, 1.629)
H15: at (-0.302, -2.182, 1.782)
H16: at (-1.154, -1.432, 0.415)
H17: at (-2.154, 0.083, 2.130)
H18: at (-0.722, -0.124, 3.153)
H19: at (-0.773, 1.249, 0.414)
H20: at (0.262, 1.729, 1.773)

Bonds of each atom but hydrogen, with their lengths:
F1: C2 1.339
C2: F1 1.339, F3 1.337, F4 1.334, C5 1.474
F3: C2 1.337
F4: C2 1.334
C5: C2 1.474, C6 1.295, C7 1.500
C6: C5 1.295, C7 1.512, H12 1.072
C7: C5 1.500, C6 1.512, C8 1.503, H13 1.088
C8: C7 1.503, C9 1.549, C11 1.544, H14 1.094
C9: C8 1.549, C10 1.544, H15 1.088, H16 1.090
C10: C9 1.544, C11 1.544, H17 1.086, H18 1.088
C11: C8 1.544, C10 1.544, H19 1.090, H20 1.088

Double bond: C5=C6

SMILES: FC(F)(F)C1=C[C@H]1C1CCC1

---

C1: at (0.107, -0.967, 0.784)
C2: at (-0.560, 0.125, 0.010)
O3: at (-0.115, 1.484, 0.296)
C4: at (0.174, 0.943, -0.942)
F5: at (1.484, 0.673, -1.162)
H6: at (-0.262, -0.978, 1.808)
H7: at (-0.118, -1.931, 0.329)
H8: at (1.183, -0.825, 0.797)
H9: at (-1.635, 0.053, -0.110)
H10: at (-0.260, 1.422, -1.808)

Bonds of each atom but hydrogen, with their lengths:
C1: C2 1.495, H6 1.089, H7 1.089, H8 1.085
C2: C1 1.495, O3 1.458, C4 1.454, H9 1.084
O3: C2 1.458, C4 1.382
C4: C2 1.454, O3 1.382, F5 1.356, H10 1.081
F5: C4 1.356

SMILES: C[C@H]1O[C@H]1F

---

C1: at (-2.071, 2.084, 1.801)
C2: at (-0.793, 1.848, 1.511)
C3: at (-0.131, 0.520, 1.665)
C4: at (1.096, 0.579, 2.576)
C5: at (0.724, 0.915, 4.012)
S6: at (0.457, -0.096, 0.047)
C7: at (-1.053, -0.222, -0.808)
C8: at (-1.234, -0.728, -2.041)
C9: at (-0.240, -1.281, -2.938)
C10: at (1.121, -1.444, -2.807)
C11: at (1.720, -2.036, -3.949)
C12: at (0.816, -2.316, -4.935)
S13: at (-0.766, -1.862, -4.477)
H14: at (-2.715, 1.299, 2.180)
H15: at (-2.505, 3.064, 1.673)
H16: at (-0.163, 2.645, 1.129)
H17: at (-0.843, -0.210, 2.055)
H18: at (1.790, 1.324, 2.180)
H19: at (1.607, -0.384, 2.537)
H20: at (0.233, 1.885, 4.078)
H21: at (1.611, 0.940, 4.643)
H22: at (0.043, 0.169, 4.421)
H23: at (-1.906, 0.176, -0.274)
H24: at (-2.251, -0.715, -2.415)
H25: at (1.677, -1.153, -1.930)
H26: at (2.775, -2.241, -4.036)
H27: at (0.998, -2.760, -5.899)

Bonds of each atom but hydrogen, with their lengths:
C1: C2 1.332, H14 1.084, H15 1.079
C2: C1 1.332, C3 1.492, H16 1.085
C3: C2 1.492, C4 1.529, S6 1.828, H17 1.092
C4: C3 1.529, C5 1.521, H18 1.092, H19 1.091
C5: C4 1.521, H20 1.089, H21 1.089, H22 1.090
S6: C3 1.828, C7 1.740
C7: S6 1.740, C8 1.345, H23 1.082
C8: C7 1.345, C9 1.449, H24 1.084
C9: C8 1.449, C10 1.377, S13 1.727
C10: C9 1.377, C11 1.419, H25 1.078
C11: C10 1.419, C12 1.367, H26 1.078
C12: C11 1.367, S13 1.708, H27 1.077
S13: C9 1.727, C12 1.708

Double bonds: C1=C2, C7=C8
Aromatic bonds: C9:C10, C9:S13, C10:C11, C11:C12, C12:S13

SMILES: C=C[C@H](CC)S/C=C\c1cccs1

---

O1: at (1.262, 3.640, 2.983)
C2: at (0.833, 2.911, 2.112)
C3: at (1.005, 1.456, 2.145)
C4: at (0.534, 0.597, 1.217)
C5: at (-0.216, 0.938, 0.024)
C6: at (-0.701, 0.045, -0.854)
C7: at (-0.564, -1.442, -0.758)
C8: at (-0.572, -2.104, -2.113)
O9: at (-0.805, -1.569, -3.163)
O10: at (-0.294, -3.418, -2.006)
H11: at (0.288, 3.339, 1.256)
H12: at (1.552, 1.083, 3.001)
H13: at (0.728, -0.456, 1.385)
H14: at (-0.408, 1.982, -0.177)
H15: at (-1.251, 0.404, -1.713)
H16: at (0.338, -1.756, -0.237)
H17: at (-1.401, -1.875, -0.201)
H18: at (-0.332, -3.778, -2.900)

Bonds of each atom but hydrogen, with their lengths:
O1: C2 1.214
C2: O1 1.214, C3 1.466, H11 1.101
C3: C2 1.466, C4 1.349, H12 1.082
C4: C3 1.349, C5 1.450, H13 1.084
C5: C4 1.450, C6 1.343, H14 1.080
C6: C5 1.343, C7 1.496, H15 1.081
C7: C6 1.496, C8 1.508, H16 1.088, H17 1.095
C8: C7 1.508, O9 1.201, O10 1.347
O9: C8 1.201
O10: C8 1.347, H18 0.965

Double bonds: O1=C2, C3=C4, C5=C6, C8=O9

SMILES: O=C/C=C\C=C/CC(=O)O

---

C1: at (-0.167, 0.155, -2.288)
S2: at (-0.091, 1.530, -1.141)
O3: at (1.039, 1.241, -0.208)
C4: at (-1.558, 1.066, -0.161)
O5: at (-1.364, -0.157, 0.457)
Si6: at (-0.331, -0.387, 1.753)
Si7: at (1.759, -1.231, 1.168)
H8: at (-1.030, 0.287, -2.938)
H9: at (0.749, 0.184, -2.872)
H10: at (-0.233, -0.771, -1.724)
H11: at (-2.420, 1.024, -0.828)
H12: at (-1.679, 1.882, 0.557)
H13: at (-1.065, -1.363, 2.589)
H14: at (-0.241, 0.891, 2.492)
H15: at (2.834, -0.245, 1.360)
H16: at (2.059, -2.410, 2.017)
H17: at (1.738, -1.696, -0.234)

Bonds of each atom but hydrogen, with their lengths:
C1: S2 1.792, H8 1.088, H9 1.087, H10 1.086
S2: C1 1.792, O3 1.494, C4 1.824
O3: S2 1.494
C4: S2 1.824, O5 1.384, H11 1.091, H12 1.094
O5: C4 1.384, Si6 1.673
Si6: O5 1.673, Si7 2.329, H13 1.480, H14 1.479
Si7: Si6 2.329, H15 1.471, H16 1.484, H17 1.477

Double bond: S2=O3

SMILES: C[S@](=O)CO[SiH2][SiH3]